Reaction enthalpies from bond strengths, computed (isolated molecules, 298.15 K, bond dissociation enthalpies in kJ/mol, ±2 kJ/mol):

N#Cc1ccc(CCC(Br)C2CCC2)cc1 + N → N#Cc1ccc(CCN)cc1 + BrCC1CCC1: ΔH 56 kJ/mol
  broken: C-C in N#Cc1ccc(CCC(Br)C2CCC2)cc1 379, N-H in N 449
  formed: C-N in N#Cc1ccc(CCN)cc1 363, C-H in BrCC1CCC1 409

CC(=O)NC1C=C(C(C)=O)C1 + CCl → C + CC(=O)NC1C=C(C(C)=O)C1Cl: ΔH -25 kJ/mol
  broken: H-C in CC(=O)NC1C=C(C(C)=O)C1 389, C-Cl in CCl 350
  formed: H-C in C 438, C-Cl in CC(=O)NC1C=C(C(C)=O)C1Cl 326

C#CC1CCC(CO)CC1 + OO → O + C#CC1CCC(C(O)O)CC1: ΔH -307 kJ/mol
  broken: H-C in C#CC1CCC(CO)CC1 398, O-O in OO 210
  formed: H-O in O 496, C-O in C#CC1CCC(C(O)O)CC1 419